# Vibrations (calculated, gas phase, harmonic)

## CC(=O)CC(=O)N(C)C[SiH3], C6H13NO2Si

Vibrational wavenumbers, cm⁻¹: 33, 49, 65, 90, 112, 120, 138, 157, 180, 273, 295, 368, 420, 450, 486, 503, 546, 596, 614, 701, 761, 782, 834, 858, 914, 935, 958, 968, 995, 1046, 1057, 1126, 1154, 1164, 1218, 1262, 1286, 1291, 1326, 1402, 1437, 1457, 1473, 1479, 1488, 1494, 1519, 1542, 1701, 1769, 2244, 2254, 2277, 3028, 3043, 3050, 3089, 3094, 3114, 3118, 3155, 3167, 3181
Zero-point energy: 482.7 kJ/mol
Entropy at 298.15 K (vibrations below 60 cm^-1 counted as 60): 474.3 J/(mol K)
Rotational constants (GHz): 1.638, 0.689, 0.665

## CC(=O)CCC(=O)N(C)CC1CC1, C10H17NO2

Vibrational wavenumbers, cm⁻¹: 26, 36, 40, 70, 79, 104, 135, 155, 157, 229, 256, 270, 319, 327, 361, 422, 441, 482, 538, 585, 606, 642, 757, 780, 783, 814, 846, 881, 910, 946, 962, 995, 1009, 1022, 1040, 1055, 1085, 1087, 1123, 1140, 1146, 1183, 1199, 1203, 1224, 1226, 1256, 1270, 1324, 1364, 1369, 1383, 1408, 1432, 1454, 1456, 1462, 1475, 1475, 1479, 1485, 1492, 1507, 1518, 1537, 1707, 1774, 3026, 3041, 3042, 3044, 3056, 3102, 3106, 3115, 3120, 3127, 3144, 3147, 3152, 3157, 3162, 3232, 3248
Zero-point energy: 683.9 kJ/mol
Entropy at 298.15 K (vibrations below 60 cm^-1 counted as 60): 510.1 J/(mol K)
Rotational constants (GHz): 1.203, 0.508, 0.420